## Calculated conformers (gas phase, atoms numbered as in the SMILES, hydrogens last, ±0.1 kcal/mol)

### CN(C)[C@H]1CNC[C@H]2[C@@H]1Cc1cnncc1[C@H]2C#N

conformer: shape, ΔE (kcal/mol)
1: C1-N2-C4-C5 31°; N2 on C4 axial; C17 on C8 equatorial; C10 on C9 axial, 0.00
2: C1-N2-C4-C5 177°; N2 on C4 axial; C17 on C8 equatorial; C10 on C9 axial, 0.04
3: C1-N2-C4-C5 -71°; N2 on C4 axial; C17 on C8 equatorial; C10 on C9 axial, 3.71
4: C1-N2-C4-C5 81°; N2 on C4 axial; C17 on C8 equatorial; C10 on C9 axial, 3.87
5: C1-N2-C4-C5 -47°, 4.39

### CN(C)[C@H]1CNC[C@@H]2[C@@H]1Cc1cnncc1[C@H]2C#N

1: C1-N2-C4-C5 -54°; N2 on C4 equatorial; C17 on C8 equatorial; C10 on C9 equatorial, 0.00
2: C1-N2-C4-C5 71°; N2 on C4 equatorial; C17 on C8 equatorial; C10 on C9 equatorial, 0.99
3: C1-N2-C4-C5 143°; N2 on C4 equatorial; C17 on C8 equatorial; C10 on C9 equatorial, 2.05
4: C1-N2-C4-C5 -81°; N2 on C4 equatorial; C17 on C8 equatorial; C10 on C9 equatorial, 2.91